Bond lengths and angles, computed (isolated molecules, atoms numbered as in the SMILES, hydrogens last)

CS(=O)(=O)[C@H](S[C@@H]1CC[C@H](C#N)C1)c1ccc2ccccc2c1

bond: length (Å)
C1-S2: 1.764
S2=O3: 1.438
S2=O4: 1.434
S2-C5: 1.811
C5-S6: 1.803
S6-C7: 1.827
C7-C8: 1.531
C8-C9: 1.537
C9-C10: 1.556
C10-C11: 1.464
C11#N12: 1.157
C10-C13: 1.545
C5-C14: 1.507
C14:C15: 1.417
C15:C16: 1.368
C16:C17: 1.417
C17:C18: 1.416
C18:C19: 1.371
C19:C20: 1.413
C20:C21: 1.371
C21:C22: 1.417
C22:C23: 1.416
C13-C7: 1.522
C23:C14: 1.374
C22:C17: 1.418
C1-H24: 1.087
C1-H25: 1.088
C1-H26: 1.086
C5-H27: 1.092
C7-H28: 1.085
C8-H29: 1.089
C8-H30: 1.091
C9-H31: 1.087
C9-H32: 1.087
C10-H33: 1.089
C13-H34: 1.086
C13-H35: 1.091
C15-H36: 1.081
C16-H37: 1.082
C18-H38: 1.082
C19-H39: 1.081
C20-H40: 1.081
C21-H41: 1.082
C23-H42: 1.083

angle: value (degrees)
C1-S2-O3: 108.1
C1-S2-O4: 108.7
C1-S2-C5: 105.2
O3-S2-O4: 119.3
O3-S2-C5: 107.6
O4-S2-C5: 107.0
S2-C5-S6: 113.4
S2-C5-C14: 111.1
S6-C5-C14: 110.9
C5-S6-C7: 106.1
S6-C7-C8: 105.0
S6-C7-C13: 115.2
C8-C7-C13: 101.9
C7-C8-C9: 104.7

CS(=O)(=O)[C@H](S[C@@H]1CC[C@@H](C#N)C1)c1ccc2ccccc2c1

bond: length (Å)
C1-S2: 1.764
S2=O3: 1.436
S2=O4: 1.434
S2-C5: 1.818
C5-S6: 1.805
S6-C7: 1.822
C7-C8: 1.530
C8-C9: 1.538
C9-C10: 1.555
C10-C11: 1.460
C11#N12: 1.157
C10-C13: 1.541
C5-C14: 1.507
C14:C15: 1.418
C15:C16: 1.368
C16:C17: 1.417
C17:C18: 1.416
C18:C19: 1.371
C19:C20: 1.413
C20:C21: 1.371
C21:C22: 1.417
C22:C23: 1.417
C13-C7: 1.525
C23:C14: 1.373
C22:C17: 1.418
C1-H24: 1.088
C1-H25: 1.086
C1-H26: 1.086
C5-H27: 1.093
C7-H28: 1.086
C8-H29: 1.088
C8-H30: 1.090
C9-H31: 1.088
C9-H32: 1.087
C10-H33: 1.089
C13-H34: 1.088
C13-H35: 1.092
C15-H36: 1.081
C16-H37: 1.082
C18-H38: 1.082
C19-H39: 1.081
C20-H40: 1.081
C21-H41: 1.082
C23-H42: 1.083

angle: value (degrees)
C1-S2-O3: 108.5
C1-S2-O4: 108.7
C1-S2-C5: 104.7
O3-S2-O4: 119.3
O3-S2-C5: 107.8
O4-S2-C5: 107.0
S2-C5-S6: 111.8
S2-C5-C14: 110.8
S6-C5-C14: 113.1
C5-S6-C7: 101.7
S6-C7-C8: 107.2
S6-C7-C13: 112.4
C8-C7-C13: 102.4
C7-C8-C9: 105.5

CS(=O)(=O)[C@H](c1ccccc1NO)n1cnc(F)c1

bond: length (Å)
C1-S2: 1.765
S2=O3: 1.437
S2=O4: 1.431
S2-C5: 1.815
C5-C6: 1.507
C6:C7: 1.392
C7:C8: 1.388
C8:C9: 1.389
C9:C10: 1.389
C10:C11: 1.392
C11-N12: 1.419
N12-O13: 1.420
C5-N14: 1.445
N14:C15: 1.364
C15:N16: 1.317
N16:C17: 1.349
C17-F18: 1.322
C17:C19: 1.363
C11:C6: 1.404
C19:N14: 1.385
C1-H20: 1.088
C1-H21: 1.086
C1-H22: 1.087
C5-H23: 1.092
C7-H24: 1.080
C8-H25: 1.080
C9-H26: 1.081
C10-H27: 1.078
N12-H28: 1.016
O13-H29: 0.960
C15-H30: 1.075
C19-H31: 1.073

angle: value (degrees)
C1-S2-O3: 108.3
C1-S2-O4: 108.8
C1-S2-C5: 103.6
O3-S2-O4: 119.9
O3-S2-C5: 105.9
O4-S2-C5: 109.1
S2-C5-C6: 110.3
S2-C5-N14: 110.3
C6-C5-N14: 115.5
C5-C6-C7: 121.2
C5-C6-C11: 119.1
C7-C6-C11: 119.6
C6-C7-C8: 120.7
C7-C8-C9: 119.4

CS(=O)(=O)[C@H](c1cnoc1)[C@]12C[C@H]3OCC[C@H]3C[C@H]1CCN2

bond: length (Å)
C1-S2: 1.769
S2=O3: 1.436
S2=O4: 1.437
S2-C5: 1.812
C5-C6: 1.490
C6:C7: 1.428
C7:N8: 1.305
N8:O9: 1.398
O9:C10: 1.339
C5-C11: 1.559
C11-C12: 1.535
C12-C13: 1.522
C13-O14: 1.431
O14-C15: 1.418
C15-C16: 1.518
C16-C17: 1.532
C17-C18: 1.524
C18-C19: 1.526
C19-C20: 1.536
C20-C21: 1.520
C21-N22: 1.457
C10:C6: 1.356
C19-C11: 1.568
N22-C11: 1.464
C17-C13: 1.550
C1-H23: 1.085
C1-H24: 1.088
C1-H25: 1.087
C5-H26: 1.093
C7-H27: 1.076
C10-H28: 1.077
C12-H29: 1.089
C12-H30: 1.093
C13-H31: 1.090
C15-H32: 1.087
C15-H33: 1.097
C16-H34: 1.089
C16-H35: 1.090
C17-H36: 1.092
C18-H37: 1.092
C18-H38: 1.094
C19-H39: 1.092
C20-H40: 1.089
C20-H41: 1.090
C21-H42: 1.099
C21-H43: 1.089
N22-H44: 1.011

angle: value (degrees)
C1-S2-O3: 107.0
C1-S2-O4: 108.0
C1-S2-C5: 104.9
O3-S2-O4: 119.7
O3-S2-C5: 107.9
O4-S2-C5: 108.4
S2-C5-C6: 110.0
S2-C5-C11: 111.9
C6-C5-C11: 112.7
C5-C6-C7: 129.6
C5-C6-C10: 127.8
C7-C6-C10: 102.7
C6-C7-N8: 112.1
C7-N8-O9: 105.7

CS(=O)(=O)[C@H](c1cnoc1)[C@]12C[C@@H]3OCC[C@H]3C[C@@H]1CCN2

bond: length (Å)
C1-S2: 1.767
S2=O3: 1.437
S2=O4: 1.435
S2-C5: 1.807
C5-C6: 1.497
C6:C7: 1.429
C7:N8: 1.305
N8:O9: 1.396
O9:C10: 1.337
C5-C11: 1.591
C11-C12: 1.548
C12-C13: 1.527
C13-O14: 1.417
O14-C15: 1.432
C15-C16: 1.547
C16-C17: 1.526
C17-C18: 1.528
C18-C19: 1.529
C19-C20: 1.527
C20-C21: 1.545
C21-N22: 1.468
C10:C6: 1.358
C19-C11: 1.547
N22-C11: 1.453
C17-C13: 1.525
C1-H23: 1.086
C1-H24: 1.088
C1-H25: 1.087
C5-H26: 1.091
C7-H27: 1.076
C10-H28: 1.077
C12-H29: 1.088
C12-H30: 1.088
C13-H31: 1.101
C15-H32: 1.088
C15-H33: 1.092
C16-H34: 1.088
C16-H35: 1.090
C17-H36: 1.093
C18-H37: 1.092
C18-H38: 1.090
C19-H39: 1.093
C20-H40: 1.088
C20-H41: 1.089
C21-H42: 1.089
C21-H43: 1.093
N22-H44: 1.009

angle: value (degrees)
C1-S2-O3: 107.8
C1-S2-O4: 108.1
C1-S2-C5: 103.5
O3-S2-O4: 119.1
O3-S2-C5: 109.0
O4-S2-C5: 108.2
S2-C5-C6: 108.5
S2-C5-C11: 109.4
C6-C5-C11: 121.5
C5-C6-C7: 131.9
C5-C6-C10: 125.8
C7-C6-C10: 102.2
C6-C7-N8: 112.3
C7-N8-O9: 105.7

CS(=O)(=O)[C@H](c1ncn[nH]1)[C@H](O)C(=O)Nc1cnccn1

bond: length (Å)
C1-S2: 1.763
S2=O3: 1.439
S2=O4: 1.429
S2-C5: 1.809
C5-C6: 1.489
C6:N7: 1.325
N7:C8: 1.362
C8:N9: 1.318
N9:N10: 1.350
C5-C11: 1.530
C11-O12: 1.408
C11-C13: 1.526
C13=O14: 1.215
C13-N15: 1.354
N15-C16: 1.395
C16:C17: 1.403
C17:N18: 1.329
N18:C19: 1.335
C19:C20: 1.386
C20:N21: 1.333
N10:C6: 1.339
N21:C16: 1.329
C1-H22: 1.087
C1-H23: 1.088
C1-H24: 1.085
C5-H25: 1.093
C8-H26: 1.075
N10-H27: 1.008
C11-H28: 1.094
O12-H29: 0.968
N15-H30: 1.009
C17-H31: 1.077
C19-H32: 1.081
C20-H33: 1.081

angle: value (degrees)
C1-S2-O3: 107.9
C1-S2-O4: 108.7
C1-S2-C5: 106.1
O3-S2-O4: 120.5
O3-S2-C5: 104.4
O4-S2-C5: 108.4
S2-C5-C6: 109.3
S2-C5-C11: 115.6
C6-C5-C11: 110.4
C5-C6-N7: 124.9
C5-C6-N10: 125.4
N7-C6-N10: 109.6
C6-N7-C8: 102.8
N7-C8-N9: 114.8